# Geometry (computed, isolated molecules, Å, at the energy minimum)

## C#C/C=C/C=C\c1cccs1, C10H8S

19
C#C/C=C/C=C\c1cccs1
H 0.9577 -1.5552 2.2119
H -1.1867 4.6622 -0.0474
H 0.8545 0.7284 2.7683
H -0.9934 -4.3997 -3.1092
C 0.5412 0.4399 1.7723
C 0.0939 -1.4723 0.2387
H 0.8028 -3.4143 0.6541
C 0.2777 1.6689 -0.4663
H -0.1963 3.1983 -1.9905
H -0.4458 -0.8524 -0.4646
S -0.6146 2.9292 1.5663
C 0.1315 1.5258 0.8937
C 0.2645 -2.7806 -0.0406
C -0.6323 -3.9325 -2.2272
C -0.2264 2.9016 -0.9538
C -0.2260 -3.3929 -1.2250
H 0.7704 0.9341 -1.0837
C 0.5703 -0.8738 1.4636
C -0.7429 3.6853 0.0394

Rotational constants (GHz): 2.254, 0.424, 0.370

## C#C/C=C\C=C/c1cccs1, C10H8S

19
C#C/C=C\C=C/c1cccs1
H 1.2751 -0.7662 -1.2094
H 1.1471 -2.9743 -2.6230
C 0.0172 3.6113 0.8063
C 0.6517 -1.6093 -0.9555
H 0.2266 5.0430 2.5555
C -0.3245 0.6912 1.0607
C 0.5991 -2.8102 -1.7085
C -0.3247 -0.6494 1.2185
S -0.9110 -3.1793 0.3128
H -0.4355 -4.7411 -1.4953
H -0.1037 3.1907 -1.2867
H -0.4270 1.3038 1.9478
C 0.1277 4.3751 1.7364
C -0.2136 -3.7499 -1.1388
H -0.4856 -1.0362 2.2174
C -0.2446 1.3946 -0.1986
C -0.1285 -1.6470 0.1766
C -0.1133 2.7344 -0.3063
H -0.3325 0.8188 -1.1096

Rotational constants (GHz): 3.265, 0.398, 0.364

## CC(=O)N/C=C\C(=O)Cc1ccc(N)cc1, C12H14N2O2

30
CC(=O)N/C=C\C(=O)Cc1ccc(N)cc1
H 0.7181 0.5008 1.7820
H -1.8559 0.2953 2.2132
H -1.0039 4.1755 -3.2965
N 1.8032 -2.4911 0.7251
H -1.1779 4.4968 0.2814
C -1.7123 1.1389 0.2544
C -1.7798 0.9634 -1.1285
H 2.7399 -0.8471 1.5369
C 1.7721 -1.2256 1.2407
O 4.0503 -2.7541 0.9404
H -1.6962 1.8781 -3.0647
H -1.4348 2.5886 1.8092
O -0.8464 -2.1105 0.5046
C -1.3410 3.5048 -0.1198
C -1.6339 2.0352 -1.9955
C -1.4896 2.4239 0.7404
C 2.8052 -4.5655 -0.0238
H 0.9081 -2.8730 0.4400
H -2.7529 -0.6082 0.9809
C 0.6427 -0.4965 1.3765
C 2.9805 -3.2059 0.5954
H -1.9455 -0.0280 -1.5315
N -1.3165 4.4121 -2.3697
H 1.9680 -5.0954 0.4275
H -0.7981 5.1913 -1.9999
C -1.4078 3.3223 -1.5008
H 3.7203 -5.1325 0.1047
H 2.5975 -4.4534 -1.0877
C -0.6725 -0.9930 0.9879
C -1.8408 -0.0472 1.1771

Rotational constants (GHz): 1.096, 0.207, 0.198

## CS[C@@H](O)/C=C/C(=O)C(F)F, C6H8F2O2S

19
CS[C@@H](O)/C=C/C(=O)C(F)F
O -0.4870 1.0965 -2.6104
C 1.3796 1.0257 2.0266
S 2.6016 -0.1485 1.4115
O 0.5842 -1.9295 1.2150
H 1.4383 0.0169 -1.3654
C -1.1069 0.5312 -1.7359
C 0.8139 -0.4587 -0.6190
H 1.8817 1.6178 2.7873
C -2.6277 0.6656 -1.7099
F -3.0042 1.2283 -0.5346
F -3.1901 -0.5658 -1.7673
H 1.0272 1.6786 1.2331
H 2.2311 -1.9228 -0.0466
H -2.9922 1.2716 -2.5355
H 1.0598 -2.3209 1.9521
H -1.1641 -0.7527 0.0590
C 1.5216 -1.2388 0.4300
C -0.5107 -0.2906 -0.6663
H 0.5437 0.4964 2.4762

Rotational constants (GHz): 1.725, 0.422, 0.416

## CS[C@@H](O)/C=C\C(=O)C(F)F, C6H8F2O2S

19
CS[C@@H](O)/C=C\C(=O)C(F)F
C -1.4137 0.4099 -0.6824
C 1.1083 -0.1117 -0.8305
H -3.4735 -0.7919 1.8235
H -0.1089 1.1913 -2.0810
C 3.4875 0.3409 0.4368
H 4.0180 0.8260 1.2518
C -0.1933 0.5184 -1.2359
H -2.2201 0.9777 -1.1264
S 1.8286 1.0441 0.3913
F -3.5287 1.0948 1.1594
F -4.0612 -0.6211 -0.0822
H 0.4342 -1.4795 0.3323
H 4.0137 0.5282 -0.4964
H 3.4247 -0.7267 0.6288
C -3.2593 -0.2115 0.9296
O 1.0620 -1.4341 -0.4066
H 1.7725 -0.1002 -1.6943
O -1.0925 -1.0908 1.1780
C -1.7983 -0.3636 0.5043

Rotational constants (GHz): 2.175, 0.435, 0.422

## C[C@@H](C=O)CCl, C4H7ClO

13
C[C@@H](C=O)CCl
H 0.0256 0.4053 -2.1259
O -0.5252 -2.0013 -1.1547
C 0.1619 -1.5431 -0.2746
Cl 0.1440 2.4656 -1.0112
H 0.3858 -0.3413 2.1041
C -0.2819 0.7354 -1.1397
H 0.1660 1.3299 1.5817
H -1.1637 0.1771 1.4321
H 0.6636 -2.2084 0.4517
H 1.4760 0.0887 -0.1018
C -0.0827 0.2965 1.3554
H -1.3632 0.6655 -1.0679
C 0.3939 -0.0699 -0.0491

Rotational constants (GHz): 5.389, 1.601, 1.309